# Electron affinities of radicals, computed (isolated molecules, 298.15 K, ±2 kJ/mol)

| radical | anion | electron affinity (kJ/mol) |
| --- | --- | --- |
| COc1cc(C([O])=O)ccn1 | COc1cc(C(=O)[O-])ccn1 | 373 |
| [CH2]C(=O)c1ccnc(OC)c1 | [CH2-]C(=O)c1ccnc(OC)c1 | 223 |
| COc1cc(C([NH])=O)ccn1 | COc1cc(C([NH-])=O)ccn1 | 318 |